## Calculated conformers (isolated molecules, atoms numbered as in the SMILES, hydrogens last, from a machine-learned potential, ±0.1 kcal/mol)

### C=CCC(=S)OCC(F)(F)F

conformer,shape,ΔE (kcal/mol)
1,C1-C2-C3-C4 118°; C2-C3-C4-S5 -112°; C3-C4-O6-C7 -178°; C4-O6-C7-C8 -179°; O6-C7-C8-F9 -179°,0.00
2,C1-C2-C3-C4 -112°; C2-C3-C4-S5 -96°; C3-C4-O6-C7 -177°; C4-O6-C7-C8 179°; O6-C7-C8-F9 61°,0.22
3,C1-C2-C3-C4 3°; C2-C3-C4-S5 -101°; C3-C4-O6-C7 -179°; C4-O6-C7-C8 178°; O6-C7-C8-F9 59°,0.98
4,C1-C2-C3-C4 116°; C2-C3-C4-S5 -114°; C3-C4-O6-C7 179°; C4-O6-C7-C8 -106°; O6-C7-C8-F9 180°,1.33
5,C1-C2-C3-C4 -114°; C2-C3-C4-S5 -92°; C3-C4-O6-C7 -174°; C4-O6-C7-C8 106°; O6-C7-C8-F9 61°,1.37

### CCOc1cnncc1C(F)F

conformer,shape,ΔE (kcal/mol)
1,C1-C2-O3-C4 179°; C2-O3-C4-C5 1°; C8-C9-C10-F11 15°,0.00
2,C1-C2-O3-C4 -79°; C2-O3-C4-C5 -2°; C8-C9-C10-F11 -104°,1.00
3,C1-C2-O3-C4 78°; C2-O3-C4-C5 3°; C8-C9-C10-F11 -61°,1.45
4,C1-C2-O3-C4 -80°; C2-O3-C4-C5 -1°; C8-C9-C10-F11 -121°,2.21

### NCCOC(=O)C[SiH3]

conformer,shape,ΔE (kcal/mol)
1,H9-N1-C2-C3 -179°; N1-C2-C3-O4 55°; C2-C3-O4-C5 -90°; C3-O4-C5-O6 -15°; O4-C5-C7-Si8 -85°,0.00
2,H9-N1-C2-C3 -56°; N1-C2-C3-O4 63°; C2-C3-O4-C5 -172°; C3-O4-C5-O6 -1°; O4-C5-C7-Si8 -85°,0.43
3,H9-N1-C2-C3 -178°; N1-C2-C3-O4 -65°; C2-C3-O4-C5 -179°; C3-O4-C5-O6 0°; O4-C5-C7-Si8 -92°,0.50
4,H9-N1-C2-C3 57°; N1-C2-C3-O4 -60°; C2-C3-O4-C5 -86°; C3-O4-C5-O6 0°; O4-C5-C7-Si8 96°,0.94

### CC(=O)[C@H]1CC[C@H](C(C)=O)C1=O

conformer,shape,ΔE (kcal/mol)
1,C1-C2-C4-C5 167°; C6-C7-C8-C9 167°,0.00
2,C1-C2-C4-C5 163°; C6-C7-C8-C9 164°,0.79

### CC(=O)[C@@H]1CC[C@H](C(C)=O)C1=O

conformer,shape,ΔE (kcal/mol)
1,C1-C2-C4-C5 -165°; C6-C7-C8-C9 171°,0.00
2,C1-C2-C4-C5 -162°; C6-C7-C8-C9 -173°,0.46
3,C1-C2-C4-C5 78°; C6-C7-C8-C9 165°,0.64

### CCCNc1cccc(Cc2ccccc2)c1

conformer,shape,ΔE (kcal/mol)
1,C1-C2-C3-N4 178°; C2-C3-N4-C5 172°; C3-N4-C5-C6 -166°; C8-C9-C10-C11 -116°; C9-C10-C11-C12 -133°,0.00
2,C1-C2-C3-N4 178°; C2-C3-N4-C5 174°; C3-N4-C5-C6 17°; C8-C9-C10-C11 -138°; C9-C10-C11-C12 -116°,0.10
3,C1-C2-C3-N4 -180°; C2-C3-N4-C5 173°; C3-N4-C5-C6 -163°; C8-C9-C10-C11 -105°; C9-C10-C11-C12 27°,0.14
4,C1-C2-C3-N4 65°; C2-C3-N4-C5 176°; C3-N4-C5-C6 -165°; C8-C9-C10-C11 -121°; C9-C10-C11-C12 55°,0.23
5,C1-C2-C3-N4 -179°; C2-C3-N4-C5 172°; C3-N4-C5-C6 19°; C8-C9-C10-C11 48°; C9-C10-C11-C12 68°,0.34